**Conformers (computed, isolated molecules, atoms numbered as in the SMILES, hydrogens last, ±0.4 kJ/mol)**

**CC/C=C\[C@@H]1C[C@@H]1C1CCC1**

conformer	shape	relative energy (kJ/mol)
1	C1-C2-C3-C4 113°; C3-C4-C5-C6 163°; C6-C7-C8-C9 97°	0.00
2	C1-C2-C3-C4 121°; C3-C4-C5-C6 -56°; C6-C7-C8-C9 93°	2.21
3	C1-C2-C3-C4 118°; C3-C4-C5-C6 -155°; C6-C7-C8-C9 -160°	2.60
4	C1-C2-C3-C4 -129°; C3-C4-C5-C6 177°; C6-C7-C8-C9 101°	3.00
5	C1-C2-C3-C4 -121°; C3-C4-C5-C6 -56°; C6-C7-C8-C9 -163°	3.22

**CC/C=C\[C@@H]1C[C@H]1C1CCC1**

conformer	shape	relative energy (kJ/mol)
1	C1-C2-C3-C4 -113°; C3-C4-C5-C6 147°; C6-C7-C8-C9 -92°	0.00
2	C1-C2-C3-C4 119°; C3-C4-C5-C6 153°; C6-C7-C8-C9 161°	1.49
3	C1-C2-C3-C4 120°; C3-C4-C5-C6 -64°; C6-C7-C8-C9 -94°	2.88
4	C1-C2-C3-C4 -119°; C3-C4-C5-C6 -59°; C6-C7-C8-C9 -94°	3.55
5	C1-C2-C3-C4 120°; C3-C4-C5-C6 151°; C6-C7-C8-C9 -73°	4.42

**CC/C=C/[C@@H]1C[C@@H]1CCO**

conformer	shape	relative energy (kJ/mol)
1	C1-C2-C3-C4 2°; C3-C4-C5-C6 -152°; C6-C7-C8-C9 -155°; C7-C8-C9-O10 75°; C8-C9-O10-H26 -47°	0.00
2	C1-C2-C3-C4 117°; C3-C4-C5-C6 -150°; C6-C7-C8-C9 -150°; C7-C8-C9-O10 -177°; C8-C9-O10-H26 -178°	4.65
3	C1-C2-C3-C4 -117°; C3-C4-C5-C6 -14°; C6-C7-C8-C9 -155°; C7-C8-C9-O10 -62°; C8-C9-O10-H26 179°	6.55
4	C1-C2-C3-C4 119°; C3-C4-C5-C6 -15°; C6-C7-C8-C9 -155°; C7-C8-C9-O10 -62°; C8-C9-O10-H26 179°	6.97
5	C1-C2-C3-C4 117°; C3-C4-C5-C6 147°; C6-C7-C8-C9 89°; C7-C8-C9-O10 -64°; C8-C9-O10-H26 51°	11.91

**CC/C=C/[C@@H]1C[C@H]1CCO**

conformer	shape	relative energy (kJ/mol)
1	C1-C2-C3-C4 118°; C3-C4-C5-C6 -151°; C6-C7-C8-C9 156°; C7-C8-C9-O10 -61°; C8-C9-O10-H26 57°	0.00
2	C1-C2-C3-C4 119°; C3-C4-C5-C6 93°; C6-C7-C8-C9 158°; C7-C8-C9-O10 -62°; C8-C9-O10-H26 54°	5.28
3	C1-C2-C3-C4 -119°; C3-C4-C5-C6 -19°; C6-C7-C8-C9 -87°; C7-C8-C9-O10 63°; C8-C9-O10-H26 -52°	7.29
4	C1-C2-C3-C4 -1°; C3-C4-C5-C6 86°; C6-C7-C8-C9 144°; C7-C8-C9-O10 58°; C8-C9-O10-H26 -71°	10.32
5	C1-C2-C3-C4 120°; C3-C4-C5-C6 -19°; C6-C7-C8-C9 157°; C7-C8-C9-O10 -64°; C8-C9-O10-H26 180°	11.07

**CC/C=C\[C@@H]1C[C@@H]1CCO**

conformer	shape	relative energy (kJ/mol)
1	C1-C2-C3-C4 118°; C3-C4-C5-C6 -156°; C6-C7-C8-C9 -156°; C7-C8-C9-O10 75°; C8-C9-O10-H26 -41°	0.00
2	C1-C2-C3-C4 -117°; C3-C4-C5-C6 -159°; C6-C7-C8-C9 -153°; C7-C8-C9-O10 -63°; C8-C9-O10-H26 177°	2.77
3	C1-C2-C3-C4 118°; C3-C4-C5-C6 -160°; C6-C7-C8-C9 -153°; C7-C8-C9-O10 -178°; C8-C9-O10-H26 -66°	3.88
4	C1-C2-C3-C4 121°; C3-C4-C5-C6 -155°; C6-C7-C8-C9 -151°; C7-C8-C9-O10 180°; C8-C9-O10-H26 61°	4.19
5	C1-C2-C3-C4 117°; C3-C4-C5-C6 152°; C6-C7-C8-C9 89°; C7-C8-C9-O10 -64°; C8-C9-O10-H26 51°	5.53

**CC/C=C\[C@@H]1C[C@H]1CCO**

conformer	shape	relative energy (kJ/mol)
1	C1-C2-C3-C4 121°; C3-C4-C5-C6 -154°; C6-C7-C8-C9 142°; C7-C8-C9-O10 58°; C8-C9-O10-H26 -70°	0.00
2	C1-C2-C3-C4 121°; C3-C4-C5-C6 -148°; C6-C7-C8-C9 152°; C7-C8-C9-O10 -179°; C8-C9-O10-H26 -179°	1.46
3	C1-C2-C3-C4 -116°; C3-C4-C5-C6 118°; C6-C7-C8-C9 155°; C7-C8-C9-O10 63°; C8-C9-O10-H26 180°	5.10
4	C1-C2-C3-C4 115°; C3-C4-C5-C6 -75°; C6-C7-C8-C9 156°; C7-C8-C9-O10 -64°; C8-C9-O10-H26 53°	6.30
5	C1-C2-C3-C4 117°; C3-C4-C5-C6 143°; C6-C7-C8-C9 -83°; C7-C8-C9-O10 -64°; C8-C9-O10-H26 177°	8.60